# Computed bond dissociation enthalpy by substituent (gas phase, 298.15 K, ±0.02 eV)

| substituent | molecule | product | bond dissociation enthalpy (eV) |
| --- | --- | --- | --- |
| H | C=CC(O)OC(C)=O | C=CC([O])O + C[C]=O | 4.346 |
| formyl | C=CC(O)OC(=O)CC=O | C=CC([O])O + O=[C]CC=O | 4.351 |
| 4-nitrophenyl | C=CC(O)OC(=O)Cc1ccc([N+](=O)[O-])cc1 | C=CC([O])O + O=[C]Cc1ccc([N+](=O)[O-])cc1 | 4.355 |
| aminomethyl | C=CC(O)OC(=O)CCN | C=CC([O])O + NCC[C]=O | 4.363 |
| cyanomethyl | C=CC(O)OC(=O)CCC#N | C=CC([O])O + N#CCC[C]=O | 4.371 |
| acetamido | C=CC(O)OC(=O)CNC(C)=O | C=CC([O])O + CC(=O)NC[C]=O | 4.400 |